Relaxed molecules, calculated positions (pm). Atoms in no particular order

Positions:
H1 28.8 387.1 180.8
C2 8.5 159.6 -130.8
C3 63.4 286.8 -141.4
H4 199.1 -329.7 95.4
H5 2.0 96.7 -218.5
H6 -158.2 -33.2 94.0
Cl7 137.8 526.1 -41.1
H8 -68.9 159.9 198.6
C9 6.8 -143.2 2.2
C10 -94.4 -25.9 6.1
H11 -243.6 -66.1 -159.6
H12 80.8 -427.7 185.4
C13 -31.6 195.4 103.3
H14 107.8 -115.0 -27.0
C15 94.4 -359.6 102.0
O16 -75.3 -294.7 -185.3
C17 23.2 322.7 94.3
C18 -76.3 -195.5 -117.8
H19 68.7 -408.1 7.7
C20 70.3 367.3 -28.4
C21 8.5 -238.0 120.0
O22 -57.5 -216.9 219.3
H23 100.3 323.7 -235.9
N24 -155.4 -84.4 -114.2
C25 -39.3 112.7 -8.6

SMILES: CC(=O)[C@H]1C(=O)N[C@@H]1c1ccc(Cl)cc1

Positions:
H1 -195.8 85.2 -206.9
C2 -57.9 -64.4 -135.0
O3 93.6 199.5 162.9
C4 -107.5 79.5 -143.6
O5 -125.5 60.7 254.3
O6 183.6 121.9 -25.7
H7 -32.1 146.2 -185.6
H8 125.2 -85.4 158.3
H9 -137.1 -127.9 -95.5
C10 53.6 -31.4 94.9
H11 -35.4 -100.8 -235.5
H12 -239.1 -147.7 212.6
H13 92.0 -190.3 -48.7
B14 -84.8 -38.9 172.4
O15 -160.2 -151.3 158.1
C16 66.7 -84.3 -48.7
H17 -135.4 119.1 -45.8
C18 109.6 108.4 85.5
H19 180.7 22.3 -204.2
H20 281.3 -51.5 -77.7
C21 186.2 -2.6 -98.5
H22 -61.8 133.9 252.6

SMILES: CC[C@H]1COC(=O)[C@H]1B(O)O

Positions:
H1 -288.9 -76.2 -61.6
H2 151.9 272.9 202.2
H3 225.4 145.8 304.5
C4 47.6 -1.9 -101.7
H5 49.7 151.3 276.1
N6 152.7 218.0 -84.5
H7 30.6 -194.3 94.6
C8 -73.2 -89.5 -65.1
H9 -69.0 -59.8 150.9
C10 163.1 79.6 111.4
C11 -73.8 -208.5 -160.9
O12 242.3 -11.2 105.5
H13 -145.7 -209.2 99.2
H14 -159.4 -273.2 -141.3
H15 17.1 -267.7 -149.7
C16 73.3 114.8 -8.2
C17 148.0 168.1 231.8
H18 138.0 -63.0 -104.2
H19 -209.8 73.7 -15.0
H20 -16.9 164.5 27.4
O21 124.5 331.4 -54.7
C22 -63.2 -141.1 78.2
H23 -213.4 25.2 -184.7
H24 -79.9 -175.0 -264.6
H25 32.5 37.5 -202.6
C26 -203.5 -11.7 -82.5

SMILES: CC(=O)[C@H](CC(C)(C)C)N=O